# Molecules in contact (calculated, isolated molecules, best geometry found, against the relaxed molecules far apart, ±0.1 kcal/mol)

{"pair": "[SiH3]CP with ethane (CC)", "energy_gained_on_contact_kcal_per_mol": 1.9}
{"pair": "C=CCC(C)=S with fluoromethane (CF)", "energy_gained_on_contact_kcal_per_mol": 3.4}
{"pair": "CC(=O)CS with hydrogen chloride (Cl)", "energy_gained_on_contact_kcal_per_mol": 7.4}